Computed positions (Å), a relaxed molecule. Atoms in the order of the SMILES, hydrogens last

Positions:
C1 0.46 -1.20 -3.21
C2 0.35 -2.08 -2.22
C3 0.42 -3.56 -2.49
C4 0.15 -1.66 -0.81
C5 -0.49 -2.50 0.10
C6 -0.69 -2.09 1.42
C7 -0.25 -0.84 1.84
C8 0.40 0.01 0.95
C9 0.86 1.37 1.39
C10 -0.26 2.39 1.26
O11 0.21 3.64 1.69
C12 -0.79 4.63 1.61
C13 0.59 -0.41 -0.36
H14 0.36 -0.13 -3.05
H15 0.62 -1.52 -4.23
H16 -0.55 -4.03 -2.33
H17 0.71 -3.74 -3.53
H18 1.14 -4.05 -1.84
H19 -0.83 -3.47 -0.21
H20 -1.18 -2.75 2.11
H21 -0.40 -0.53 2.87
H22 1.19 1.35 2.43
H23 1.70 1.71 0.78
H24 -1.12 2.08 1.87
H25 -0.60 2.45 0.22
H26 -1.13 4.76 0.58
H27 -1.65 4.38 2.24
H28 -0.35 5.56 1.96
H29 1.13 0.24 -1.04

Bonds of each atom but hydrogen, with their lengths:
C1: C2 1.33, H14 1.09, H15 1.08
C2: C1 1.33, C3 1.51, C4 1.48
C3: C2 1.51, H16 1.09, H17 1.09, H18 1.09
C4: C2 1.48, C5 1.39, C13 1.40
C5: C4 1.39, C6 1.40, H19 1.07
C6: C5 1.40, C7 1.39, H20 1.07
C7: C6 1.39, C8 1.39, H21 1.09
C8: C7 1.39, C9 1.50, C13 1.39
C9: C8 1.50, C10 1.52, H22 1.09, H23 1.09
C10: C9 1.52, O11 1.40, H24 1.10, H25 1.10
O11: C10 1.40, C12 1.41
C12: O11 1.41, H26 1.09, H27 1.09, H28 1.09
C13: C4 1.40, C8 1.39, H29 1.08

Double bond: C1=C2
Aromatic bonds: C4:C5, C4:C13, C5:C6, C6:C7, C7:C8, C8:C13

SMILES: C=C(C)c1cccc(CCOC)c1